## Proton affinities (computed, isolated molecules, 298.15 K, machine-learned potential, ±0.02 eV)

### N#CC(CC(F)F)N=O

| ion formed | atom | proton affinity (eV) |
| --- | --- | --- |
| [NH+]#CC(CC(F)F)N=O | N | 8.049 |

### CC(=O)NCC(=O)CS(C)(=O)=O

| ion formed | atom | proton affinity (eV) |
| --- | --- | --- |
| CC(=[OH+])NCC(=O)CS(C)(=O)=O | O | 9.437 |
| CC(=O)NCC(=O)CS(C)(=O)=[OH+] | O | 9.034 |

### N#Cc1cc(Br)oc1C#N

| ion formed | atom | proton affinity (eV) |
| --- | --- | --- |
| N#Cc1oc(Br)cc1C#[NH+] | N | 7.875 |
| N#Cc1cc(Br)oc1C#[NH+] | N | 7.857 |